Calculated bond dissociation enthalpies (gas phase, 298.15 K, machine-learned potential, ±2 kJ/mol):

C=C(C=O)c1ncc(C#N)nc1P(C)C

bond	radicals formed	bond dissociation enthalpy (kJ/mol)
C-C	C=[C]c1ncc(C#N)nc1P(C)C + formyl radical, [CH]=O	362
C-C	C=[C]C=O + CP(C)c1[c]ncc(C#N)n1	469
C-C	C=C(C=O)c1nc[c]nc1P(C)C + [C]#N	523
C-P	C=C(C=O)c1[c]nc(C#N)cn1 + C[P]C	341
C-P	C=C(C=O)c1ncc(C#N)nc1[P]C + methyl radical, [CH3]	304
C-H	[CH]=C(C=O)c1ncc(C#N)nc1P(C)C + hydrogen atom, [H]	473
C-H	C=C([C]=O)c1ncc(C#N)nc1P(C)C + hydrogen atom, [H]	385
C-H	C=C(C=O)c1n[c]c(C#N)nc1P(C)C + hydrogen atom, [H]	454
C-H	[CH2]P(C)c1nc(C#N)cnc1C(=C)C=O + hydrogen atom, [H]	416

OCc1ccc2cc(-c3ccccc3)oc2c1

bond	radicals formed	bond dissociation enthalpy (kJ/mol)
C-O	hydroxyl radical, [OH] + [CH2]c1ccc2cc(-c3ccccc3)oc2c1	335
C-C	[CH2]O + [c]1ccc2cc(-c3ccccc3)oc2c1	416
C-C	OCc1ccc2c[c]oc2c1 + phenyl radical, [c]1ccccc1	535
O-H	[O]Cc1ccc2cc(-c3ccccc3)oc2c1 + hydrogen atom, [H]	438
C-H	O[CH]c1ccc2cc(-c3ccccc3)oc2c1 + hydrogen atom, [H]	343
C-H	OCc1[c]cc2cc(-c3ccccc3)oc2c1 + hydrogen atom, [H]	474
C-H	OCc1c[c]c2cc(-c3ccccc3)oc2c1 + hydrogen atom, [H]	474
C-H	OCc1ccc2[c]c(-c3ccccc3)oc2c1 + hydrogen atom, [H]	501
C-H	OCc1ccc2cc(-c3[c]cccc3)oc2c1 + hydrogen atom, [H]	472
C-H	OCc1ccc2cc(-c3c[c]ccc3)oc2c1 + hydrogen atom, [H]	472
C-H	OCc1ccc2cc(-c3cc[c]cc3)oc2c1 + hydrogen atom, [H]	473
C-H	OCc1[c]c2oc(-c3ccccc3)cc2cc1 + hydrogen atom, [H]	481

CCc1nc(N)cs1

bond	radicals formed	bond dissociation enthalpy (kJ/mol)
C-C	methyl radical, [CH3] + [CH2]c1nc(N)cs1	313
C-C	ethyl radical, [CH2]C + Nc1cs[c]n1	435
C-N	CCc1n[c]cs1 + amino radical, [NH2]	447
C-H	[CH2]Cc1nc(N)cs1 + hydrogen atom, [H]	428
C-H	C[CH]c1nc(N)cs1 + hydrogen atom, [H]	351
N-H	CCc1nc([NH])cs1 + hydrogen atom, [H]	369
C-H	CCc1nc(N)[c]s1 + hydrogen atom, [H]	499

FC(F)(F)OCCC(Cl)C1CCC1

bond	radicals formed	bond dissociation enthalpy (kJ/mol)
C-F	fluorine atom, [F] + F[C](F)OCCC(Cl)C1CCC1	536
C-O	F[C](F)F + [O]CCC(Cl)C1CCC1	437
C-O	[O]C(F)(F)F + [CH2]CC(Cl)C1CCC1	415
C-C	[CH2]OC(F)(F)F + [CH2]C(Cl)C1CCC1	380
C-C	[CH2]COC(F)(F)F + Cl[CH]C1CCC1	371
C-Cl	FC(F)(F)OCC[CH]C1CCC1 + chlorine atom, [Cl]	360
C-C	FC(F)(F)OCC[CH]Cl + [CH]1CCC1	378
C-H	FC(F)(F)O[CH]CC(Cl)C1CCC1 + hydrogen atom, [H]	415
C-H	FC(F)(F)OC[CH]C(Cl)C1CCC1 + hydrogen atom, [H]	418
C-H	FC(F)(F)OCC[C](Cl)C1CCC1 + hydrogen atom, [H]	403
C-H	FC(F)(F)OCCC(Cl)[C]1CCC1 + hydrogen atom, [H]	405
C-H	FC(F)(F)OCCC(Cl)C1[CH]CC1 + hydrogen atom, [H]	418
C-H	FC(F)(F)OCCC(Cl)C1C[CH]C1 + hydrogen atom, [H]	416